# Calculated conformers (gas phase, atoms numbered as in the SMILES, hydrogens last, machine-learned potential, ±0.004 eV)

## COC(=O)CCCCS(C)(=O)=O

conformer	shape	energy above the lowest (eV)
1	C1-O2-C3-O4 -6°; O2-C3-C5-C6 -77°; C3-C5-C6-C7 -87°; C5-C6-C7-C8 52°; C6-C7-C8-S9 72°	0.000
2	C1-O2-C3-O4 1°; O2-C3-C5-C6 -172°; C3-C5-C6-C7 69°; C5-C6-C7-C8 -177°; C6-C7-C8-S9 62°	0.005
3	C1-O2-C3-O4 -1°; O2-C3-C5-C6 -87°; C3-C5-C6-C7 -53°; C5-C6-C7-C8 -52°; C6-C7-C8-S9 -62°	0.012
4	C1-O2-C3-O4 0°; O2-C3-C5-C6 -175°; C3-C5-C6-C7 70°; C5-C6-C7-C8 -177°; C6-C7-C8-S9 -176°	0.015
5	C1-O2-C3-O4 0°; O2-C3-C5-C6 -174°; C3-C5-C6-C7 70°; C5-C6-C7-C8 -172°; C6-C7-C8-S9 -69°	0.036

## COC(=O)CCCC[N+](=O)[O-]

conformer	shape	energy above the lowest (eV)
1	C1-O2-C3-O4 1°; O2-C3-C5-C6 -172°; C3-C5-C6-C7 69°; C5-C6-C7-C8 -179°; C6-C7-C8-N9 -61°	0.000
2	C1-O2-C3-O4 -1°; O2-C3-C5-C6 174°; C3-C5-C6-C7 -70°; C5-C6-C7-C8 179°; C6-C7-C8-N9 60°	0.000
3	C1-O2-C3-O4 0°; O2-C3-C5-C6 -96°; C3-C5-C6-C7 -55°; C5-C6-C7-C8 -55°; C6-C7-C8-N9 -57°	0.013
4	C1-O2-C3-O4 1°; O2-C3-C5-C6 -174°; C3-C5-C6-C7 64°; C5-C6-C7-C8 57°; C6-C7-C8-N9 55°	0.016
5	C1-O2-C3-O4 -1°; O2-C3-C5-C6 170°; C3-C5-C6-C7 -71°; C5-C6-C7-C8 178°; C6-C7-C8-N9 176°	0.043

## COOCCCCCc1ccccc1

conformer	shape	energy above the lowest (eV)
1	C1-O2-O3-C4 141°; O2-O3-C4-C5 -70°; O3-C4-C5-C6 -58°; C4-C5-C6-C7 -176°; C5-C6-C7-C8 -56°	0.000
2	C1-O2-O3-C4 -130°; O2-O3-C4-C5 72°; O3-C4-C5-C6 63°; C4-C5-C6-C7 -173°; C5-C6-C7-C8 -62°	0.045
3	C1-O2-O3-C4 -123°; O2-O3-C4-C5 -180°; O3-C4-C5-C6 -66°; C4-C5-C6-C7 179°; C5-C6-C7-C8 -179°	0.050
4	C1-O2-O3-C4 -117°; O2-O3-C4-C5 179°; O3-C4-C5-C6 -66°; C4-C5-C6-C7 176°; C5-C6-C7-C8 63°	0.054
5	C1-O2-O3-C4 122°; O2-O3-C4-C5 180°; O3-C4-C5-C6 -180°; C4-C5-C6-C7 -179°; C5-C6-C7-C8 -180°	0.056

## COOCCCCO

conformer	shape	energy above the lowest (eV)
1	C1-O2-O3-C4 154°; O2-O3-C4-C5 63°; O3-C4-C5-C6 64°; C4-C5-C6-C7 -63°; C5-C6-C7-O8 -51°; hydrogen bond O8-H···O2 2.03 Å	0.000
2	C1-O2-O3-C4 -179°; O2-O3-C4-C5 65°; O3-C4-C5-C6 65°; C4-C5-C6-C7 -74°; C5-C6-C7-O8 81°; hydrogen bond O8-H···O3 1.86 Å	0.020
3	C1-O2-O3-C4 -110°; O2-O3-C4-C5 -68°; O3-C4-C5-C6 -58°; C4-C5-C6-C7 -178°; C5-C6-C7-O8 62°	0.076
4	C1-O2-O3-C4 120°; O2-O3-C4-C5 179°; O3-C4-C5-C6 -64°; C4-C5-C6-C7 -180°; C5-C6-C7-O8 62°	0.088
5	C1-O2-O3-C4 119°; O2-O3-C4-C5 179°; O3-C4-C5-C6 58°; C4-C5-C6-C7 55°; C5-C6-C7-O8 56°	0.094

## COP(=O)(CCCCC#N)OC

conformer	shape	energy above the lowest (eV)
1	C1-O2-P3-O4 50°; O2-P3-C5-C6 -61°; P3-C5-C6-C7 -55°; C5-C6-C7-C8 -51°; C6-C7-C8-C9 -50°	0.000
2	C1-O2-P3-O4 50°; O2-P3-C5-C6 170°; P3-C5-C6-C7 88°; C5-C6-C7-C8 -75°; C6-C7-C8-C9 -59°	0.040
3	C1-O2-P3-O4 32°; O2-P3-C5-C6 -177°; P3-C5-C6-C7 -72°; C5-C6-C7-C8 179°; C6-C7-C8-C9 62°	0.045
4	C1-O2-P3-O4 -33°; O2-P3-C5-C6 51°; P3-C5-C6-C7 -180°; C5-C6-C7-C8 179°; C6-C7-C8-C9 -63°	0.075
5	C1-O2-P3-O4 -50°; O2-P3-C5-C6 59°; P3-C5-C6-C7 54°; C5-C6-C7-C8 54°; C6-C7-C8-C9 170°	0.076

## COP(=O)(CCCCF)OC

conformer	shape	energy above the lowest (eV)
1	C1-O2-P3-O4 49°; O2-P3-C5-C6 -64°; P3-C5-C6-C7 -58°; C5-C6-C7-C8 -53°; C6-C7-C8-F9 -54°	0.000
2	C1-O2-P3-O4 -30°; O2-P3-C5-C6 178°; P3-C5-C6-C7 72°; C5-C6-C7-C8 179°; C6-C7-C8-F9 -62°	0.015
3	C1-O2-P3-O4 -32°; O2-P3-C5-C6 179°; P3-C5-C6-C7 178°; C5-C6-C7-C8 -179°; C6-C7-C8-F9 -180°	0.042
4	C1-O2-P3-O4 48°; O2-P3-C5-C6 171°; P3-C5-C6-C7 178°; C5-C6-C7-C8 179°; C6-C7-C8-F9 63°	0.048
5	C1-O2-P3-O4 47°; O2-P3-C5-C6 35°; P3-C5-C6-C7 60°; C5-C6-C7-C8 58°; C6-C7-C8-F9 56°	0.052